# Reaction energies, computed (gas phase, 298.15 K, machine-learned potential, ±3 kJ/mol)

reaction: reaction enthalpy (kJ/mol)
C=CCCCS + O ⇌ OCCCCCS: -32
CCCO + CCCS ⇌ OCCCCCS + C: -10
OC(Cl)CCCCS + Cl ⇌ OCCCCCS + ClCl: 147
OCCCCC(S)Cl + Cl ⇌ OCCCCCS + ClCl: 123
CCCCCO + CS ⇌ OCCCCCS + C: -15
O=CCCCCS + [H][H] ⇌ OCCCCCS: -67
N#CC(O)C1NCCCCN1 ⇌ O=CC1NCCCCN1 + C#N: 73
C=O + CC1NCCCCN1 ⇌ O=CC1NCCCCN1 + C: -45
O=CC1NCCCC(Cl)N1 + Cl ⇌ O=CC1NCCCCN1 + ClCl: 154
O=CC1NCCC(Cl)CN1 + Cl ⇌ O=CC1NCCCCN1 + ClCl: 136
CN=CC1NCCCCN1 + O ⇌ O=CC1NCCCCN1 + CN: 23
OC(O)C1NCCCCN1 ⇌ O=CC1NCCCCN1 + O: 40
ON=CC1NCCCCN1 + O ⇌ O=CC1NCCCCN1 + NO: 50
COC(O)C1NCCCCN1 ⇌ O=CC1NCCCCN1 + CO: 48